## Calculated isomers (isolated molecules, 298.15 K, from a machine-learned potential, ±0.9 kJ/mol)

### C10H14N2

isomer: ΔH relative to the lowest isomer listed (kJ/mol)
- C/C(=C/CN)c1ccc(N)cc1: 0.0
- C/C(=C\CN)c1ccc(N)cc1: 1.5

### C4H7F2NO

- N/C=C(\O)CC(F)F: 0.0
- F[C@H]1CN(F)CCO1: 194.3

### C8H12F3N

- C=C[C@H](N/C=C\CC)C(F)(F)F: 0.0
- C=C[C@H](N/C=C/CC)C(F)(F)F: 0.2

### C7H12N2O3

- CC(=O)NC(=O)/C=C\[C@H](O)CN: 0.0
- CC(=O)NC(=O)/C=C/[C@H](O)CN: 0.6

### C14H24N6

- Cc1ncc(/C(=C/[C@H]2C[C@H](N)C[C@@H]2NN)N(C)C)cn1: 0.0
- Cc1ncc(/C(=C/[C@H]2C[C@@H](N)C[C@@H]2NN)N(C)C)cn1: 0.9
- Cc1ncc(/C(=C/[C@H]2C[C@@H](N)C[C@H]2NN)N(C)C)cn1: 6.0
- Cc1ncc(/C(=C/[C@H]2C[C@H](N)C[C@H]2NN)N(C)C)cn1: 10.2

### C7H15NS

- CS[C@H]1CCC[C@H]1CN: 0.0
- CS[C@H]1CCC[C@@H]1CN: 0.2